# Torsional energies, calculated (isolated molecules, the rest relaxed at each angle, atoms numbered as in the SMILES, hydrogens last, machine-learned potential, ±0.1 kcal/mol)

## O/N=C/CCl

N2-C3-C4-Cl5 angle (degrees)	energy (kcal/mol)
0	2.7
30	3.4
60	3.4
90	1.2
120	0.0
150	1.2
180	2.5
210	1.2
240	0.0
270	1.2
300	3.4
330	3.4

## C[C@@H](C#N)C(F)(F)F

C1-C2-C5-F6 angle (degrees)	energy (kcal/mol)
0	4.4
30	2.1
60	0.0
90	2.2
120	4.4
150	2.0
180	0.0
210	2.2
240	4.4
270	2.0
300	0.0
330	2.0

## CC(=O)C(=O)CBr

C1-C2-C4-O5 angle (degrees)	energy (kcal/mol)
0	0.0
30	0.7
60	2.5
90	4.8
120	6.3
150	6.6
180	6.9
210	6.6
240	6.3
270	4.8
300	2.5
330	0.7

## O=[N+]([O-])/C=C/[N+](=O)[O-]

O1-N2-C4-C5 angle (degrees)	energy (kcal/mol)
0	0.0
30	0.7
60	2.6
90	3.8
120	2.6
150	0.7
180	0.0
210	0.7
240	2.6
270	3.8
300	2.6
330	0.7